# Bond dissociation enthalpies, computed (isolated molecules, 298.15 K, some bonds left out, ±2 kJ/mol)

## CC(=O)CNc1cccc(F)c1

{"bond": "C-N", "radicals_formed": "[CH2]C(C)=O + [NH]c1cccc(F)c1", "bond_dissociation_enthalpy_kj_per_mol": 291.6}
{"bond": "C-C", "radicals_formed": "C[C]=O + [CH2]Nc1cccc(F)c1", "bond_dissociation_enthalpy_kj_per_mol": 317.8}
{"bond": "C-H", "radicals_formed": "CC(=O)[CH]Nc1cccc(F)c1 + [H]", "bond_dissociation_enthalpy_kj_per_mol": 320.0}
{"bond": "C-C", "radicals_formed": "[CH3] + O=[C]CNc1cccc(F)c1", "bond_dissociation_enthalpy_kj_per_mol": 362.7}
{"bond": "N-H", "radicals_formed": "CC(=O)C[N]c1cccc(F)c1 + [H]", "bond_dissociation_enthalpy_kj_per_mol": 383.6}
{"bond": "C-H", "radicals_formed": "[CH2]C(=O)CNc1cccc(F)c1 + [H]", "bond_dissociation_enthalpy_kj_per_mol": 403.6}
{"bond": "C-N", "radicals_formed": "CC(=O)C[NH] + Fc1c[c]ccc1", "bond_dissociation_enthalpy_kj_per_mol": 427.2}
{"bond": "C-H", "radicals_formed": "CC(=O)CNc1c[c]cc(F)c1 + [H]", "bond_dissociation_enthalpy_kj_per_mol": 471.8}
{"bond": "C-H", "radicals_formed": "CC(=O)CNc1[c]ccc(F)c1 + [H]", "bond_dissociation_enthalpy_kj_per_mol": 476.2}
{"bond": "C-H", "radicals_formed": "CC(=O)CNc1[c]c(F)ccc1 + [H]", "bond_dissociation_enthalpy_kj_per_mol": 482.8}
{"bond": "C-H", "radicals_formed": "CC(=O)CNc1cc[c]c(F)c1 + [H]", "bond_dissociation_enthalpy_kj_per_mol": 486.5}
{"bond": "C-F", "radicals_formed": "CC(=O)CNc1c[c]ccc1 + [F]", "bond_dissociation_enthalpy_kj_per_mol": 530.6}

## CC(=O)CNc1cccc(N(C)C)c1

{"bond": "C-N", "radicals_formed": "[CH2]C(C)=O + CN(C)c1cccc([NH])c1", "bond_dissociation_enthalpy_kj_per_mol": 286.1}
{"bond": "C-N", "radicals_formed": "C[N]c1cccc(NCC(C)=O)c1 + [CH3]", "bond_dissociation_enthalpy_kj_per_mol": 288.8}
{"bond": "C-H", "radicals_formed": "CC(=O)[CH]Nc1cccc(N(C)C)c1 + [H]", "bond_dissociation_enthalpy_kj_per_mol": 314.4}
{"bond": "C-C", "radicals_formed": "C[C]=O + [CH2]Nc1cccc(N(C)C)c1", "bond_dissociation_enthalpy_kj_per_mol": 316.1}
{"bond": "C-C", "radicals_formed": "[CH3] + CN(C)c1cccc(NC[C]=O)c1", "bond_dissociation_enthalpy_kj_per_mol": 363.6}
{"bond": "N-H", "radicals_formed": "CC(=O)C[N]c1cccc(N(C)C)c1 + [H]", "bond_dissociation_enthalpy_kj_per_mol": 374.0}
{"bond": "C-H", "radicals_formed": "[CH2]N(C)c1cccc(NCC(C)=O)c1 + [H]", "bond_dissociation_enthalpy_kj_per_mol": 376.6}
{"bond": "C-N", "radicals_formed": "CC(=O)CNc1c[c]ccc1 + C[N]C", "bond_dissociation_enthalpy_kj_per_mol": 393.9}
{"bond": "C-H", "radicals_formed": "[CH2]C(=O)CNc1cccc(N(C)C)c1 + [H]", "bond_dissociation_enthalpy_kj_per_mol": 402.4}
{"bond": "C-N", "radicals_formed": "CC(=O)C[NH] + CN(C)c1c[c]ccc1", "bond_dissociation_enthalpy_kj_per_mol": 422.5}
{"bond": "C-H", "radicals_formed": "CC(=O)CNc1[c]c(N(C)C)ccc1 + [H]", "bond_dissociation_enthalpy_kj_per_mol": 465.8}
{"bond": "C-H", "radicals_formed": "CC(=O)CNc1c[c]cc(N(C)C)c1 + [H]", "bond_dissociation_enthalpy_kj_per_mol": 468.5}
{"bond": "C-H", "radicals_formed": "CC(=O)CNc1cc[c]c(N(C)C)c1 + [H]", "bond_dissociation_enthalpy_kj_per_mol": 469.4}
{"bond": "C-H", "radicals_formed": "CC(=O)CNc1[c]ccc(N(C)C)c1 + [H]", "bond_dissociation_enthalpy_kj_per_mol": 475.8}

## CC(=O)CNc1cccc(N)c1

{"bond": "C-N", "radicals_formed": "[CH2]C(C)=O + [NH]c1cccc(N)c1", "bond_dissociation_enthalpy_kj_per_mol": 286.2}
{"bond": "C-H", "radicals_formed": "CC(=O)[CH]Nc1cccc(N)c1 + [H]", "bond_dissociation_enthalpy_kj_per_mol": 315.4}
{"bond": "C-C", "radicals_formed": "C[C]=O + [CH2]Nc1cccc(N)c1", "bond_dissociation_enthalpy_kj_per_mol": 316.2}
{"bond": "C-C", "radicals_formed": "[CH3] + Nc1cccc(NC[C]=O)c1", "bond_dissociation_enthalpy_kj_per_mol": 363.9}
{"bond": "N-H", "radicals_formed": "CC(=O)C[N]c1cccc(N)c1 + [H]", "bond_dissociation_enthalpy_kj_per_mol": 375.8}
{"bond": "N-H", "radicals_formed": "CC(=O)CNc1cccc([NH])c1 + [H]", "bond_dissociation_enthalpy_kj_per_mol": 377.0}
{"bond": "C-H", "radicals_formed": "[CH2]C(=O)CNc1cccc(N)c1 + [H]", "bond_dissociation_enthalpy_kj_per_mol": 402.4}
{"bond": "C-N", "radicals_formed": "CC(=O)C[NH] + Nc1c[c]ccc1", "bond_dissociation_enthalpy_kj_per_mol": 423.4}
{"bond": "C-N", "radicals_formed": "CC(=O)CNc1c[c]ccc1 + [NH2]", "bond_dissociation_enthalpy_kj_per_mol": 434.5}
{"bond": "C-H", "radicals_formed": "CC(=O)CNc1c[c]cc(N)c1 + [H]", "bond_dissociation_enthalpy_kj_per_mol": 469.6}
{"bond": "C-H", "radicals_formed": "CC(=O)CNc1[c]c(N)ccc1 + [H]", "bond_dissociation_enthalpy_kj_per_mol": 474.6}
{"bond": "C-H", "radicals_formed": "CC(=O)CNc1[c]ccc(N)c1 + [H]", "bond_dissociation_enthalpy_kj_per_mol": 475.4}
{"bond": "C-H", "radicals_formed": "CC(=O)CNc1cc[c]c(N)c1 + [H]", "bond_dissociation_enthalpy_kj_per_mol": 478.1}

## CC(=O)CNc1cccc(NC(C)=O)c1

{"bond": "C-N", "radicals_formed": "[CH2]C(C)=O + CC(=O)Nc1cccc([NH])c1", "bond_dissociation_enthalpy_kj_per_mol": 292.2}
{"bond": "C-C", "radicals_formed": "C[C]=O + [CH2]Nc1cccc(NC(C)=O)c1", "bond_dissociation_enthalpy_kj_per_mol": 319.2}
{"bond": "C-N", "radicals_formed": "CC(=O)CNc1cccc([NH])c1 + C[C]=O", "bond_dissociation_enthalpy_kj_per_mol": 349.0}
{"bond": "C-C", "radicals_formed": "[CH3] + CC(=O)Nc1cccc(NC[C]=O)c1", "bond_dissociation_enthalpy_kj_per_mol": 365.4}
{"bond": "C-C", "radicals_formed": "CC(=O)CNc1cccc(N[C]=O)c1 + [CH3]", "bond_dissociation_enthalpy_kj_per_mol": 366.9}
{"bond": "N-H", "radicals_formed": "CC(=O)C[N]c1cccc(NC(C)=O)c1 + [H]", "bond_dissociation_enthalpy_kj_per_mol": 382.4}
{"bond": "N-H", "radicals_formed": "CC(=O)CNc1cccc([N]C(C)=O)c1 + [H]", "bond_dissociation_enthalpy_kj_per_mol": 400.6}
{"bond": "C-H", "radicals_formed": "[CH2]C(=O)CNc1cccc(NC(C)=O)c1 + [H]", "bond_dissociation_enthalpy_kj_per_mol": 402.3}
{"bond": "C-H", "radicals_formed": "[CH2]C(=O)Nc1cccc(NCC(C)=O)c1 + [H]", "bond_dissociation_enthalpy_kj_per_mol": 413.3}
{"bond": "C-N", "radicals_formed": "CC(=O)C[NH] + CC(=O)Nc1c[c]ccc1", "bond_dissociation_enthalpy_kj_per_mol": 429.6}
{"bond": "C-N", "radicals_formed": "CC(=O)CNc1c[c]ccc1 + CC([NH])=O", "bond_dissociation_enthalpy_kj_per_mol": 463.1}
{"bond": "C-H", "radicals_formed": "CC(=O)CNc1c[c]cc(NC(C)=O)c1 + [H]", "bond_dissociation_enthalpy_kj_per_mol": 471.1}
{"bond": "C-H", "radicals_formed": "CC(=O)CNc1[c]c(NC(C)=O)ccc1 + [H]", "bond_dissociation_enthalpy_kj_per_mol": 471.5}
{"bond": "C-H", "radicals_formed": "CC(=O)CNc1cc[c]c(NC(C)=O)c1 + [H]", "bond_dissociation_enthalpy_kj_per_mol": 477.7}
{"bond": "C-H", "radicals_formed": "CC(=O)CNc1[c]ccc(NC(C)=O)c1 + [H]", "bond_dissociation_enthalpy_kj_per_mol": 477.8}

## CC(=O)CNc1cccc(OC(C)=O)c1

{"bond": "C-N", "radicals_formed": "[CH2]C(C)=O + CC(=O)Oc1cccc([NH])c1", "bond_dissociation_enthalpy_kj_per_mol": 290.5}
{"bond": "C-O", "radicals_formed": "CC(=O)CNc1cccc([O])c1 + C[C]=O", "bond_dissociation_enthalpy_kj_per_mol": 312.8}
{"bond": "C-C", "radicals_formed": "C[C]=O + [CH2]Nc1cccc(OC(C)=O)c1", "bond_dissociation_enthalpy_kj_per_mol": 319.3}
{"bond": "C-H", "radicals_formed": "CC(=O)[CH]Nc1cccc(OC(C)=O)c1 + [H]", "bond_dissociation_enthalpy_kj_per_mol": 319.7}
{"bond": "C-C", "radicals_formed": "[CH3] + CC(=O)Oc1cccc(NC[C]=O)c1", "bond_dissociation_enthalpy_kj_per_mol": 365.6}
{"bond": "N-H", "radicals_formed": "CC(=O)C[N]c1cccc(OC(C)=O)c1 + [H]", "bond_dissociation_enthalpy_kj_per_mol": 381.6}
{"bond": "C-C", "radicals_formed": "CC(=O)CNc1cccc(O[C]=O)c1 + [CH3]", "bond_dissociation_enthalpy_kj_per_mol": 387.4}
{"bond": "C-H", "radicals_formed": "[CH2]C(=O)CNc1cccc(OC(C)=O)c1 + [H]", "bond_dissociation_enthalpy_kj_per_mol": 402.8}
{"bond": "C-H", "radicals_formed": "[CH2]C(=O)Oc1cccc(NCC(C)=O)c1 + [H]", "bond_dissociation_enthalpy_kj_per_mol": 414.5}
{"bond": "C-O", "radicals_formed": "CC(=O)CNc1c[c]ccc1 + CC([O])=O", "bond_dissociation_enthalpy_kj_per_mol": 419.3}
{"bond": "C-N", "radicals_formed": "CC(=O)C[NH] + CC(=O)Oc1c[c]ccc1", "bond_dissociation_enthalpy_kj_per_mol": 427.5}
{"bond": "C-H", "radicals_formed": "CC(=O)CNc1[c]c(OC(C)=O)ccc1 + [H]", "bond_dissociation_enthalpy_kj_per_mol": 471.8}
{"bond": "C-H", "radicals_formed": "CC(=O)CNc1c[c]cc(OC(C)=O)c1 + [H]", "bond_dissociation_enthalpy_kj_per_mol": 471.9}
{"bond": "C-H", "radicals_formed": "CC(=O)CNc1[c]ccc(OC(C)=O)c1 + [H]", "bond_dissociation_enthalpy_kj_per_mol": 476.1}
{"bond": "C-H", "radicals_formed": "CC(=O)CNc1cc[c]c(OC(C)=O)c1 + [H]", "bond_dissociation_enthalpy_kj_per_mol": 482.8}

## CC(=O)CNc1cccc(S(C)(=O)=O)c1

{"bond": "C-N", "radicals_formed": "[CH2]C(C)=O + CS(=O)(=O)c1cccc([NH])c1", "bond_dissociation_enthalpy_kj_per_mol": 297.5}
{"bond": "C-S", "radicals_formed": "CC(=O)CNc1cccc([S](=O)=O)c1 + [CH3]", "bond_dissociation_enthalpy_kj_per_mol": 299.4}
{"bond": "C-C", "radicals_formed": "C[C]=O + [CH2]Nc1cccc(S(C)(=O)=O)c1", "bond_dissociation_enthalpy_kj_per_mol": 320.2}
{"bond": "C-H", "radicals_formed": "CC(=O)[CH]Nc1cccc(S(C)(=O)=O)c1 + [H]", "bond_dissociation_enthalpy_kj_per_mol": 323.8}
{"bond": "C-S", "radicals_formed": "CC(=O)CNc1c[c]ccc1 + C[S](=O)=O", "bond_dissociation_enthalpy_kj_per_mol": 351.5}
{"bond": "C-C", "radicals_formed": "[CH3] + CS(=O)(=O)c1cccc(NC[C]=O)c1", "bond_dissociation_enthalpy_kj_per_mol": 367.7}
{"bond": "N-H", "radicals_formed": "CC(=O)C[N]c1cccc(S(C)(=O)=O)c1 + [H]", "bond_dissociation_enthalpy_kj_per_mol": 386.7}
{"bond": "C-H", "radicals_formed": "[CH2]C(=O)CNc1cccc(S(C)(=O)=O)c1 + [H]", "bond_dissociation_enthalpy_kj_per_mol": 402.5}
{"bond": "C-N", "radicals_formed": "CC(=O)C[NH] + CS(=O)(=O)c1c[c]ccc1", "bond_dissociation_enthalpy_kj_per_mol": 431.8}
{"bond": "C-H", "radicals_formed": "[CH2]S(=O)(=O)c1cccc(NCC(C)=O)c1 + [H]", "bond_dissociation_enthalpy_kj_per_mol": 436.2}
{"bond": "C-H", "radicals_formed": "CC(=O)CNc1c[c]cc(S(C)(=O)=O)c1 + [H]", "bond_dissociation_enthalpy_kj_per_mol": 472.3}
{"bond": "C-H", "radicals_formed": "CC(=O)CNc1[c]ccc(S(C)(=O)=O)c1 + [H]", "bond_dissociation_enthalpy_kj_per_mol": 475.4}
{"bond": "C-H", "radicals_formed": "CC(=O)CNc1[c]c(S(C)(=O)=O)ccc1 + [H]", "bond_dissociation_enthalpy_kj_per_mol": 479.1}
{"bond": "C-H", "radicals_formed": "CC(=O)CNc1cc[c]c(S(C)(=O)=O)c1 + [H]", "bond_dissociation_enthalpy_kj_per_mol": 483.0}